# Bond strengths (calculated, isolated molecules, 298.15 K, machine-learned potential, ±2 kJ/mol)

## COP(=O)(OC)OCCCCOC(C)=O

bond	radicals formed	bond dissociation enthalpy (kJ/mol)
C-O	[CH2]CCCOP(=O)(OC)OC + CC([O])=O	384.0
C-O	[CH3] + COP([O])(=O)OCCCCOC(C)=O	386.0
C-C	[CH2]CCOP(=O)(OC)OC + [CH2]OC(C)=O	387.5
C-C	[CH2]OP(=O)(OC)OC + [CH2]CCOC(C)=O	392.2
C-C	[CH2]COP(=O)(OC)OC + [CH2]COC(C)=O	397.1
C-O	COP([O])(=O)OC + [CH2]CCCOC(C)=O	399.7
C-C	COP(=O)(OC)OCCCCO[C]=O + [CH3]	404.0
C-H	COP(=O)(OC)OCCC[CH]OC(C)=O + [H]	409.5
C-H	COP(=O)(OC)O[CH]CCCOC(C)=O + [H]	413.5
C-H	COP(=O)(OC)OCC[CH]COC(C)=O + [H]	413.8
C-H	[CH2]C(=O)OCCCCOP(=O)(OC)OC + [H]	414.8
C-H	COP(=O)(OC)OC[CH]CCOC(C)=O + [H]	415.5
C-H	[CH2]OP(=O)(OC)OCCCCOC(C)=O + [H]	417.9
C-O	COP(=O)(OC)OCCCC[O] + C[C]=O	429.6
O-P	C[O] + CO[P](=O)OCCCCOC(C)=O	477.1
O-P	CO[P](=O)OC + CC(=O)OCCCC[O]	483.3

## COP(=O)(OC)OCCCCS

bond	radicals formed	bond dissociation enthalpy (kJ/mol)
C-S	[CH2]CCCOP(=O)(OC)OC + [SH]	316.9
C-C	[CH2]CCOP(=O)(OC)OC + [CH2]S	355.1
S-H	COP(=O)(OC)OCCCC[S] + [H]	365.9
C-C	[CH2]COP(=O)(OC)OC + [CH2]CS	382.6
C-C	[CH2]OP(=O)(OC)OC + [CH2]CCS	384.5
C-O	[CH3] + COP([O])(=O)OCCCCS	385.8
C-O	COP([O])(=O)OC + [CH2]CCCS	393.2
C-H	COP(=O)(OC)OCCC[CH]S + [H]	395.9
C-H	COP(=O)(OC)OCC[CH]CS + [H]	407.0
C-H	COP(=O)(OC)O[CH]CCCS + [H]	413.9
C-H	COP(=O)(OC)OC[CH]CCS + [H]	417.1
C-H	[CH2]OP(=O)(OC)OCCCCS + [H]	418.2
O-P	C[O] + CO[P](=O)OCCCCS	472.4
O-P	CO[P](=O)OC + [O]CCCCS	478.7

## CP(C)(=O)CCCCC1CC1

bond	radicals formed	bond dissociation enthalpy (kJ/mol)
C-P	C[P](C)=O + [CH2]CCCC1CC1	357.2
C-P	[CH3] + C[P](=O)CCCCC1CC1	360.1
C-C	[CH2]CCP(C)(C)=O + [CH2]C1CC1	363.4
C-C	[CH2]CP(C)(C)=O + [CH2]CC1CC1	370.9
C-C	[CH2]P(C)(C)=O + [CH2]CCC1CC1	375.5
C-H	CP(C)(=O)C[CH]CCC1CC1 + [H]	405.8
C-H	CP(C)(=O)CCC[CH]C1CC1 + [H]	407.1
C-H	CP(C)(=O)[CH]CCCC1CC1 + [H]	410.5
C-C	[CH2]CCCP(C)(C)=O + [CH]1CC1	413.4
C-H	CP(C)(=O)CC[CH]CC1CC1 + [H]	414.6
C-H	[CH2]P(C)(=O)CCCCC1CC1 + [H]	430.9
C-H	CP(C)(=O)CCCC[C]1CC1 + [H]	444.8
C-H	CP(C)(=O)CCCCC1[CH]C1 + [H]	455.0

## CS(=O)(=O)CCCCBr

bond	radicals formed	bond dissociation enthalpy (kJ/mol)
C-S	[CH3] + O=[S](=O)CCCCBr	300.2
C-Br	[CH2]CCCS(C)(=O)=O + [Br]	303.0
C-S	C[S](=O)=O + [CH2]CCCBr	305.4
C-C	[CH2]CS(C)(=O)=O + [CH2]CBr	366.0
C-C	[CH2]CCS(C)(=O)=O + [CH2]Br	381.1
C-C	[CH2]S(C)(=O)=O + [CH2]CCBr	392.5
C-H	CS(=O)(=O)CC[CH]CBr + [H]	408.3
C-H	CS(=O)(=O)C[CH]CCBr + [H]	409.3
C-H	CS(=O)(=O)CCC[CH]Br + [H]	413.8
C-H	CS(=O)(=O)[CH]CCCBr + [H]	418.6
C-H	[CH2]S(=O)(=O)CCCCBr + [H]	438.0